# Computed acidities (gas phase, 298.15 K, from a machine-learned potential, ±2 kJ/mol)

## ON=COc1nnon1

ion formed,atom,deprotonation enthalpy (kJ/mol)
[O-]N=COc1nnon1,O,1439.0

## ON=CSc1nn[nH]n1

ion formed,atom,deprotonation enthalpy (kJ/mol)
ON=CSc1nn[n-]n1,N,1340.7
[O-]N=CSc1nn[nH]n1,O,1453.2

## ON=Cc1c2cnccc2nc2c(NO)nncc12

ion formed,atom,deprotonation enthalpy (kJ/mol)
[O-]N=Cc1c2cnccc2nc2c(NO)nncc12,O,1347.1
ON=Cc1c2cnccc2nc2c([N-]O)nncc12,N,1367.5
[O-]Nc1nncc2c(C=NO)c3cnccc3nc12,O,1391.4

## ON=Cc1cc(B(O)O)ccc1O

ion formed,atom,deprotonation enthalpy (kJ/mol)
[O-]c1ccc(B(O)O)cc1C=NO,O,1450.3
[O-]B(O)c1ccc(O)c(C=NO)c1,O,1456.0

## ON=Cc1cc(COC23CCCCC2CCNC3)ccn1

ion formed,atom,deprotonation enthalpy (kJ/mol)
[O-]N=Cc1cc(COC23CCCCC2CCNC3)ccn1,O,1455.8
ON=Cc1cc(COC23CCCCC2CC[N-]C3)ccn1,N,1586.7

## ON=Cc1cc(Cl)c[nH]1

ion formed,atom,deprotonation enthalpy (kJ/mol)
ON=Cc1cc(Cl)c[n-]1,N,1429.7
[O-]N=Cc1cc(Cl)c[nH]1,O,1468.6

## ON=Cc1cc(O)co1

ion formed,atom,deprotonation enthalpy (kJ/mol)
[O-]c1coc(C=NO)c1,O,1438.6
[O-]N=Cc1cc(O)co1,O,1467.2